A relaxed molecule: calculated positions (Å); atoms in the order of the SMILES, hydrogens last

27
C10H14FNO
N 1.430 2.521 0.418
C 1.317 1.059 0.381
C -0.113 0.605 0.067
C -0.558 0.790 -1.393
C -0.731 2.218 -1.892
O 0.479 2.887 -2.166
C -0.271 -0.844 0.471
C -1.150 -1.214 1.486
C -1.303 -2.543 1.867
C -0.555 -3.503 1.213
F -0.692 -4.791 1.569
C 0.331 -3.181 0.200
C 0.466 -1.847 -0.165
H 2.387 2.793 0.602
H 0.874 2.891 1.179
H 1.622 0.600 1.326
H 1.994 0.692 -0.392
H -0.788 1.192 0.701
H 0.143 0.277 -2.057
H -1.521 0.284 -1.500
H -1.339 2.784 -1.173
H -1.285 2.192 -2.829
H 0.928 2.980 -1.308
H -1.731 -0.452 1.990
H -1.985 -2.836 2.650
H 0.896 -3.962 -0.287
H 1.153 -1.590 -0.959

Bonds of each atom but hydrogen, with their lengths:
N1: C2 1.467, H14 1.012, H15 1.013
C2: N1 1.467, C3 1.533, H16 1.094, H17 1.091
C3: C2 1.533, C4 1.537, C7 1.513, H18 1.096
C4: C3 1.537, C5 1.523, H19 1.093, H20 1.093
C5: C4 1.523, O6 1.410, H21 1.099, H22 1.089
O6: C5 1.410, H23 0.973
C7: C3 1.513, C8 1.393, C13 1.398
C8: C7 1.393, C9 1.391, H24 1.083
C9: C8 1.391, C10 1.382, H25 1.079
C10: C9 1.382, F11 1.343, C12 1.384
F11: C10 1.343
C12: C10 1.384, C13 1.390, H26 1.080
C13: C7 1.398, C12 1.390, H27 1.081

Aromatic bonds: C7:C8, C7:C13, C8:C9, C9:C10, C10:C12, C12:C13

C3 [C@@H]: H18, C4, C7 clockwise seen from C2

SMILES: NC[C@@H](CCO)c1ccc(F)cc1